Reaction enthalpies from bond strengths (calculated, gas phase, 298.15 K, bond dissociation enthalpies in kcal/mol, from a machine-learned potential, ±0.6 kcal/mol)

FC(F)Cc1ccccc1Br + Cl (hydrogen chloride) → FC(F)Cc1cc(Cl)ccc1Br + [H][H] (hydrogen)
Broken: C-H in FC(F)Cc1ccccc1Br 113.5, Cl-H in Cl (hydrogen chloride) 103.0
Formed: C-Cl in FC(F)Cc1cc(Cl)ccc1Br 96.8, H-H in [H][H] (hydrogen) 104.1
ΔH = 216.5 - 200.9 = 15.6 kcal/mol

CS(=O)(=O)c1cc2ccc(S)cc2o1 + ClCl (chlorine) → CS(=O)(=O)c1oc2cc(S)ccc2c1Cl + Cl (hydrogen chloride)
Broken: C-H in CS(=O)(=O)c1cc2ccc(S)cc2o1 121.9, Cl-Cl in ClCl (chlorine) 57.8
Formed: C-Cl in CS(=O)(=O)c1oc2cc(S)ccc2c1Cl 100.5, H-Cl in Cl (hydrogen chloride) 103.0
ΔH = 179.7 - 203.5 = -23.8 kcal/mol

CC(=O)C(O)C(O)Cc1ccccc1 + C (methane) → CCC(O)C(O)C(C)=O + c1ccccc1 (benzene)
Broken: C-C in CC(=O)C(O)C(O)Cc1ccccc1 105.4, C-H in C (methane) 104.7
Formed: C-C in CCC(O)C(O)C(C)=O 90.9, C-H in c1ccccc1 (benzene) 112.6
ΔH = 210.1 - 203.5 = 6.6 kcal/mol

CS(=O)(=O)CC(=S)c1ccc([N+](=O)[O-])cc1 + Cl (hydrogen chloride) → CS(=O)(=O)C(Cl)C(=S)c1ccc([N+](=O)[O-])cc1 + [H][H] (hydrogen)
Broken: C-H in CS(=O)(=O)CC(=S)c1ccc([N+](=O)[O-])cc1 88.6, Cl-H in Cl (hydrogen chloride) 103.0
Formed: C-Cl in CS(=O)(=O)C(Cl)C(=S)c1ccc([N+](=O)[O-])cc1 64.6, H-H in [H][H] (hydrogen) 104.1
ΔH = 191.6 - 168.7 = 22.9 kcal/mol

CC(C)c1cccc(CO)n1 + C (methane) → CCc1cccc(C(C)C)n1 + O (water)
Broken: C-O in CC(C)c1cccc(CO)n1 84.9, C-H in C (methane) 104.7
Formed: C-C in CCc1cccc(C(C)C)n1 79.1, O-H in O (water) 118.6
ΔH = 189.6 - 197.7 = -8.1 kcal/mol

O=C(O)C(Br)C[SiH3] + C (methane) → CC(=O)O (acetic acid) + [SiH3]CCBr
Broken: C-C in O=C(O)C(Br)C[SiH3] 85.8, C-H in C (methane) 104.7
Formed: C-C in CC(=O)O (acetic acid) 93.8, C-H in [SiH3]CCBr 97.1
ΔH = 190.5 - 190.9 = -0.4 kcal/mol

CCCOC(=O)NCC(=O)O + CCl (chloromethane) → CCCOC(=O)NCC + O=C(O)Cl
Broken: C-C in CCCOC(=O)NCC(=O)O 85.9, C-Cl in CCl (chloromethane) 83.6
Formed: C-C in CCCOC(=O)NCC 84.0, C-Cl in O=C(O)Cl 84.1
ΔH = 169.5 - 168.1 = 1.4 kcal/mol